## Calculated bond dissociation enthalpy by substituent (gas phase, 298.15 K, ±2 kJ/mol)

| substituent | molecule | product | bond dissociation enthalpy (kJ/mol) |
| --- | --- | --- | --- |
| ethyl | CCc1ccc2cc(CC)oc2c1 | CCc1[c]c2oc(CC)cc2cc1 + [H] | 480 |
| tert-butyl | CCc1cc2ccc(C(C)(C)C)cc2o1 | CCc1cc2ccc(C(C)(C)C)[c]c2o1 + [H] | 475 |
| aminomethyl | CCc1cc2ccc(CN)cc2o1 | CCc1cc2ccc(CN)[c]c2o1 + [H] | 480 |
| benzyl | CCc1cc2ccc(Cc3ccccc3)cc2o1 | CCc1cc2ccc(Cc3ccccc3)[c]c2o1 + [H] | 480 |
| H | CCc1cc2ccccc2o1 | CCc1cc2ccc[c]c2o1 + [H] | 480 |
| acetyl | CCc1cc2ccc(C(C)=O)cc2o1 | CCc1cc2ccc(C(C)=O)[c]c2o1 + [H] | 477 |
| acetoxy | CCc1cc2ccc(OC(C)=O)cc2o1 | CCc1cc2ccc(OC(C)=O)[c]c2o1 + [H] | 483 |
| vinyl | C=Cc1ccc2cc(CC)oc2c1 | C=Cc1[c]c2oc(CC)cc2cc1 + [H] | 479 |
| methylthio | CCc1cc2ccc(SC)cc2o1 | CCc1cc2ccc(SC)[c]c2o1 + [H] | 479 |
| hydroxy | CCc1cc2ccc(O)cc2o1 | CCc1cc2ccc(O)[c]c2o1 + [H] | 484 |
| acetamido | CCc1cc2ccc(NC(C)=O)cc2o1 | CCc1cc2ccc(NC(C)=O)[c]c2o1 + [H] | 483 |
| mercapto | CCc1cc2ccc(S)cc2o1 | CCc1cc2ccc(S)[c]c2o1 + [H] | 481 |
| cyclopropyl | CCc1cc2ccc(C3CC3)cc2o1 | CCc1cc2ccc(C3CC3)[c]c2o1 + [H] | 479 |
| bromo | CCc1cc2ccc(Br)cc2o1 | CCc1cc2ccc(Br)[c]c2o1 + [H] | 486 |
| trifluoromethyl | CCc1cc2ccc(C(F)(F)F)cc2o1 | CCc1cc2ccc(C(F)(F)F)[c]c2o1 + [H] | 487 |
| cyano | CCc1cc2ccc(C#N)cc2o1 | CCc1cc2ccc(C#N)[c]c2o1 + [H] | 488 |
| methoxy | CCc1cc2ccc(OC)cc2o1 | CCc1cc2ccc(OC)[c]c2o1 + [H] | 482 |
| dimethylamino | CCc1cc2ccc(N(C)C)cc2o1 | CCc1cc2ccc(N(C)C)[c]c2o1 + [H] | 476 |
| carbamoyl | CCc1cc2ccc(C(N)=O)cc2o1 | CCc1cc2ccc(C(N)=O)[c]c2o1 + [H] | 474 |
| fluoro | CCc1cc2ccc(F)cc2o1 | CCc1cc2ccc(F)[c]c2o1 + [H] | 492 |
| amino | CCc1cc2ccc(N)cc2o1 | CCc1cc2ccc(N)[c]c2o1 + [H] | 484 |
| formyl | CCc1cc2ccc(C=O)cc2o1 | CCc1cc2ccc(C=O)[c]c2o1 + [H] | 484 |
| carboxy | CCc1cc2ccc(C(=O)O)cc2o1 | CCc1cc2ccc(C(=O)O)[c]c2o1 + [H] | 486 |
| ethynyl | C#Cc1ccc2cc(CC)oc2c1 | C#Cc1[c]c2oc(CC)cc2cc1 + [H] | 486 |
| methyl | CCc1cc2ccc(C)cc2o1 | CCc1cc2ccc(C)[c]c2o1 + [H] | 480 |
| methoxycarbonyl | CCc1cc2ccc(C(=O)OC)cc2o1 | CCc1cc2ccc(C(=O)OC)[c]c2o1 + [H] | 485 |
| phenyl | CCc1cc2ccc(-c3ccccc3)cc2o1 | CCc1cc2ccc(-c3ccccc3)[c]c2o1 + [H] | 481 |
| isopropyl | CCc1cc2ccc(C(C)C)cc2o1 | CCc1cc2ccc(C(C)C)[c]c2o1 + [H] | 480 |
| chloro | CCc1cc2ccc(Cl)cc2o1 | CCc1cc2ccc(Cl)[c]c2o1 + [H] | 488 |
| nitro | CCc1cc2ccc([N+](=O)[O-])cc2o1 | CCc1cc2ccc([N+](=O)[O-])[c]c2o1 + [H] | 493 |
| methylsulfonyl | CCc1cc2ccc(S(C)(=O)=O)cc2o1 | CCc1cc2ccc(S(C)(=O)=O)[c]c2o1 + [H] | 489 |
| hydroxymethyl | CCc1cc2ccc(CO)cc2o1 | CCc1cc2ccc(CO)[c]c2o1 + [H] | 481 |

| substituent | molecule | product | bond dissociation enthalpy (kJ/mol) |
| --- | --- | --- | --- |
| dimethylamino | CN(C)c1ccc2nc(C(C)(C)C)[nH]c2c1 | CN(C)c1[c]cc2nc(C(C)(C)C)[nH]c2c1 + [H] | 466 |
| nitro | CC(C)(C)c1nc2ccc([N+](=O)[O-])cc2[nH]1 | CC(C)(C)c1nc2c[c]c([N+](=O)[O-])cc2[nH]1 + [H] | 483 |
| methylthio | CSc1ccc2nc(C(C)(C)C)[nH]c2c1 | CSc1[c]cc2nc(C(C)(C)C)[nH]c2c1 + [H] | 471 |
| hydroxymethyl | CC(C)(C)c1nc2ccc(CO)cc2[nH]1 | CC(C)(C)c1nc2c[c]c(CO)cc2[nH]1 + [H] | 473 |
| chloro | CC(C)(C)c1nc2ccc(Cl)cc2[nH]1 | CC(C)(C)c1nc2c[c]c(Cl)cc2[nH]1 + [H] | 480 |
| methylsulfonyl | CC(C)(C)c1nc2ccc(S(C)(=O)=O)cc2[nH]1 | CC(C)(C)c1nc2c[c]c(S(C)(=O)=O)cc2[nH]1 + [H] | 479 |
| acetyl | CC(=O)c1ccc2nc(C(C)(C)C)[nH]c2c1 | CC(=O)c1[c]cc2nc(C(C)(C)C)[nH]c2c1 + [H] | 468 |
| carboxy | CC(C)(C)c1nc2ccc(C(=O)O)cc2[nH]1 | CC(C)(C)c1nc2c[c]c(C(=O)O)cc2[nH]1 + [H] | 477 |
| mercapto | CC(C)(C)c1nc2ccc(S)cc2[nH]1 | CC(C)(C)c1nc2c[c]c(S)cc2[nH]1 + [H] | 473 |
| ethyl | CCc1ccc2nc(C(C)(C)C)[nH]c2c1 | CCc1[c]cc2nc(C(C)(C)C)[nH]c2c1 + [H] | 472 |
| methyl | Cc1ccc2nc(C(C)(C)C)[nH]c2c1 | Cc1[c]cc2nc(C(C)(C)C)[nH]c2c1 + [H] | 472 |
| carbamoyl | CC(C)(C)c1nc2ccc(C(N)=O)cc2[nH]1 | CC(C)(C)c1nc2c[c]c(C(N)=O)cc2[nH]1 + [H] | 464 |
| hydroxy | CC(C)(C)c1nc2ccc(O)cc2[nH]1 | CC(C)(C)c1nc2c[c]c(O)cc2[nH]1 + [H] | 475 |
| methoxy | COc1ccc2nc(C(C)(C)C)[nH]c2c1 | COc1[c]cc2nc(C(C)(C)C)[nH]c2c1 + [H] | 473 |
| methoxycarbonyl | COC(=O)c1ccc2nc(C(C)(C)C)[nH]c2c1 | COC(=O)c1[c]cc2nc(C(C)(C)C)[nH]c2c1 + [H] | 476 |
| cyano | CC(C)(C)c1nc2ccc(C#N)cc2[nH]1 | CC(C)(C)c1nc2c[c]c(C#N)cc2[nH]1 + [H] | 480 |
| formyl | CC(C)(C)c1nc2ccc(C=O)cc2[nH]1 | CC(C)(C)c1nc2c[c]c(C=O)cc2[nH]1 + [H] | 475 |
| trifluoromethyl | CC(C)(C)c1nc2ccc(C(F)(F)F)cc2[nH]1 | CC(C)(C)c1nc2c[c]c(C(F)(F)F)cc2[nH]1 + [H] | 478 |
| acetamido | CC(=O)Nc1ccc2nc(C(C)(C)C)[nH]c2c1 | CC(=O)Nc1[c]cc2nc(C(C)(C)C)[nH]c2c1 + [H] | 474 |
| vinyl | C=Cc1ccc2nc(C(C)(C)C)[nH]c2c1 | C=Cc1[c]cc2nc(C(C)(C)C)[nH]c2c1 + [H] | 470 |
| cyclopropyl | CC(C)(C)c1nc2ccc(C3CC3)cc2[nH]1 | CC(C)(C)c1nc2c[c]c(C3CC3)cc2[nH]1 + [H] | 470 |
| ethynyl | C#Cc1ccc2nc(C(C)(C)C)[nH]c2c1 | C#Cc1[c]cc2nc(C(C)(C)C)[nH]c2c1 + [H] | 478 |
| acetoxy | CC(=O)Oc1ccc2nc(C(C)(C)C)[nH]c2c1 | CC(=O)Oc1[c]cc2nc(C(C)(C)C)[nH]c2c1 + [H] | 480 |
| bromo | CC(C)(C)c1nc2ccc(Br)cc2[nH]1 | CC(C)(C)c1nc2c[c]c(Br)cc2[nH]1 + [H] | 478 |
| tert-butyl | CC(C)(C)c1ccc2nc(C(C)(C)C)[nH]c2c1 | CC(C)(C)c1[c]cc2nc(C(C)(C)C)[nH]c2c1 + [H] | 467 |
| amino | CC(C)(C)c1nc2ccc(N)cc2[nH]1 | CC(C)(C)c1nc2c[c]c(N)cc2[nH]1 + [H] | 475 |
| H | CC(C)(C)c1nc2ccccc2[nH]1 | CC(C)(C)c1nc2c[c]ccc2[nH]1 + [H] | 473 |
| fluoro | CC(C)(C)c1nc2ccc(F)cc2[nH]1 | CC(C)(C)c1nc2c[c]c(F)cc2[nH]1 + [H] | 483 |
| aminomethyl | CC(C)(C)c1nc2ccc(CN)cc2[nH]1 | CC(C)(C)c1nc2c[c]c(CN)cc2[nH]1 + [H] | 472 |
| isopropyl | CC(C)c1ccc2nc(C(C)(C)C)[nH]c2c1 | CC(C)c1[c]cc2nc(C(C)(C)C)[nH]c2c1 + [H] | 470 |

| substituent | molecule | product | bond dissociation enthalpy (kJ/mol) |
| --- | --- | --- | --- |
| H | CC(=O)OC(C)CCCO | CC([O])=O + C[CH]CCCO | 379 |
| 2-thienyl | CC(CCCO)OC(=O)Cc1cccs1 | C[CH]CCCO + [O]C(=O)Cc1cccs1 | 387 |
| bromo | CC(CCCO)OC(=O)CBr | C[CH]CCCO + [O]C(=O)CBr | 390 |
| trifluoromethoxy | CC(CCCO)OC(=O)COC(F)(F)F | C[CH]CCCO + [O]C(=O)COC(F)(F)F | 395 |
| chloro | CC(CCCO)OC(=O)CCl | C[CH]CCCO + [O]C(=O)CCl | 390 |
| methoxymethyl | COCCC(=O)OC(C)CCCO | COCCC([O])=O + C[CH]CCCO | 388 |